**Bonds broken and formed (computed, isolated molecules, 298.15 K, bond dissociation enthalpies in kcal/mol, ±0.5 kcal/mol)**

C=CCOCC=CC(F)F + [H][H] → OCC=CC(F)F + C=CC; broken O-C in C=CCOCC=CC(F)F 71.2, H-H in [H][H] 104.1; formed O-H in OCC=CC(F)F 105.7, C-H in C=CC 87.4; ΔH 175.3 - 193.1 = -17.8 kcal/mol